Electron affinities of radicals (calculated, gas phase, 298.15 K, from a machine-learned potential, ±3 kJ/mol)

| radical | anion | electron affinity (kJ/mol) |
| --- | --- | --- |
| O=C(O)[C]1NCCS1 | O=C(O)[C-]1NCCS1 | 117.8 |
| O=C(O)[CH]COc1cncc2c[nH]cc12 | O=C(O)[CH-]COc1cncc2c[nH]cc12 | 217.5 |
| O=C(O)[C]1c2cccnc2CCC1C=Nc1ccc2[nH]ncc2c1 | O=C(O)[C-]1c2cccnc2CCC1C=Nc1ccc2[nH]ncc2c1 | 246.7 |
| O=C(O)[CH]N(c1nn[nH]n1)c1nnns1 | O=C(O)[CH-]N(c1nn[nH]n1)c1nnns1 | 259.1 |
| O=C(O)CCOc1cncc2c1=C[N]C=2 | O=C(O)CCOc1cncc2c[n-]cc12 | 261.2 |
| O=C(O)C1c2cccnc2CCC1C=Nc1ccc2c(c1)C=N[N]2 | O=C(O)C1c2cccnc2CCC1C=Nc1ccc2[n-]ncc2c1 | 320.5 |
| [O]C(=O)C1NCCS1 | O=C([O-])C1NCCS1 | 351.8 |
| [O]C(=O)CCOc1cncc2c[nH]cc12 | O=C([O-])CCOc1cncc2c[nH]cc12 | 364.0 |
| [O]C(=O)C1SCCC1Br | O=C([O-])C1SCCC1Br | 374.0 |
| [O]C(=O)C1c2cccnc2CCC1C=Nc1ccc2[nH]ncc2c1 | O=C([O-])C1c2cccnc2CCC1C=Nc1ccc2[nH]ncc2c1 | 391.8 |
| [O]C(=O)CN(c1nn[nH]n1)c1nnns1 | O=C([O-])CN(c1nn[nH]n1)c1nnns1 | 406.1 |
| [O]C(=O)C1OC(F)(Cl)CC1Cl | O=C([O-])C1OC(F)(Cl)CC1Cl | 418.3 |
| O=C(O)CN(C1=N[N]N=N1)c1nnns1 | O=C(O)CN(c1nn[n-]n1)c1nnns1 | 451.8 |